**Enthalpies of isomers, calculated (isolated molecules, 298.15 K)**

C9H13N3 (±0.02 eV)

| isomer | enthalpy above the lowest of these (eV) |
| --- | --- |
| C/N=C(/CN)c1ccc(N)cc1 | 0.524 |
| C[C@H]1Cc2nc(N(C)C)cnc21 | 1.567 |
| CN[C@H]1CCc2ccnnc2C1 | 1.116 |
| C=C(NC)c1cccc(NN)c1 | 1.521 |
| c1[nH]nc2c1[C@H]1CCCC[C@H]1N2 | 0.742 |
| C#C[C@]1(N(C)C)CCN(C#N)C1 | 3.031 |
| CN(C)c1cnc(C2CC2)nc1 | 1.417 |
| C[C@H]1CCCc2ncncc2N1 | 0.000 |
| C#Cc1[nH]cnc1CNC(C)C | 1.808 |
| CN(c1cccnn1)C1CCC1 | 2.186 |
| CN(C)[C@H]1N[C@@H]1c1ccncc1 | 1.638 |
| c1ncc2c(n1)CCNCCC2 | 0.321 |

C14H16O2S (±0.012 eV)

| isomer | enthalpy above the lowest of these (eV) |
| --- | --- |
| C=C[C@H](S/C=C/OC(C)=O)c1ccc(C)cc1 | 0.032 |
| C=C[C@H](S/C=C\OC(C)=O)c1ccc(C)cc1 | 0.000 |

C12H15NO (±0.03 eV)

| isomer | enthalpy above the lowest of these (eV) |
| --- | --- |
| C=C[C@H](O)N/C=C/Cc1ccccc1 | 0.220 |
| C=C[C@H](CO)N/C=C\c1ccccc1 | 0.239 |
| Nc1ccc(CO/C=C\C2CC2)cc1 | 0.706 |
| C=CCCO/C=C/c1ccc(N)cc1 | 0.320 |
| C=CCN/C=C\c1ccc(OC)cc1 | 0.647 |
| C(=C\C1CCC1)/OCc1ccncc1 | 0.902 |
| C=C[C@H](N/C=C\c1ccco1)C(=C)C | 1.201 |
| C=C[C@H](N/C=C\c1ccccc1)OC | 0.550 |
| C=CN[C@H](C=C)c1ccc(OC)cc1 | 0.706 |
| C=C(C)/C=C/OCc1ccc(N)cc1 | 0.138 |
| C=C[C@H](O)N/C=C/c1ccc(C)cc1 | 0.000 |
| C=C(C)CO/C=C\c1ccc(N)cc1 | 0.184 |

C17H12ClN3O3 (±0.04 eV)

| isomer | enthalpy above the lowest of these (eV) |
| --- | --- |
| CC(=O)/C(=N/O)c1nccc2c1[C@H](C#Cc1cccnc1)[C@@H](Cl)O2 | 3.471 |
| O=C(Nc1ccccc1)c1ncnc(Cl)c1Oc1ccccc1O | 0.000 |

C10H8BClN2O3 (±0.012 eV)

| isomer | enthalpy above the lowest of these (eV) |
| --- | --- |
| O/N=C\OB(O)c1cccc2c(Cl)ccnc12 | 0.000 |
| O/N=C/OB(O)c1cccc2c(Cl)ccnc12 | 0.069 |

C7H9F3N2O3 (±0.011 eV)

| isomer | enthalpy above the lowest of these (eV) |
| --- | --- |
| CN(C)[C@H]1C(=O)NC(=O)[C@H]1OC(F)(F)F | 0.047 |
| CN(C)[C@H]1C(=O)NC(=O)[C@@H]1OC(F)(F)F | 0.000 |